**Bond lengths and angles (calculated, isolated molecules, atoms numbered as in the SMILES, hydrogens last)**

**COC(=O)N1CN[C@H]2C[C@H]3CCCC[C@H]3[C@H]2C1**

bond	length (Å)
C1-O2	1.428
O2-C3	1.355
C3=O4	1.214
C3-N5	1.350
N5-C6	1.475
C6-N7	1.439
N7-C8	1.457
C8-C9	1.529
C9-C10	1.529
C10-C11	1.525
C11-C12	1.525
C12-C13	1.524
C13-C14	1.525
C14-C15	1.531
C15-C16	1.539
C16-C17	1.523
C17-N5	1.453
C16-C8	1.565
C15-C10	1.540

angle	value (degrees)
C1-O2-C3	113.7
O2-C3-O4	123.3
O2-C3-N5	110.5
O4-C3-N5	126.2
C3-N5-C6	122.5
C3-N5-C17	120.0
C6-N5-C17	117.3
N5-C6-N7	111.4
C6-N7-C8	111.5
N7-C8-C9	112.7
N7-C8-C16	113.7
C9-C8-C16	105.7
C8-C9-C10	104.1
C9-C10-C11	116.1

**COC(=O)N1CN[C@H]2C[C@H]3CCCC[C@H]3[C@@H]2C1**

bond	length (Å)
C1-O2	1.429
O2-C3	1.352
C3=O4	1.213
C3-N5	1.364
N5-C6	1.466
C6-N7	1.453
N7-C8	1.455
C8-C9	1.529
C9-C10	1.554
C10-C11	1.532
C11-C12	1.522
C12-C13	1.523
C13-C14	1.524
C14-C15	1.526
C15-C16	1.521
C16-C17	1.517
C17-N5	1.464
C16-C8	1.528
C15-C10	1.553

angle	value (degrees)
C1-O2-C3	113.6
O2-C3-O4	122.9
O2-C3-N5	112.0
O4-C3-N5	125.1
C3-N5-C6	122.1
C3-N5-C17	116.5
C6-N5-C17	114.4
N5-C6-N7	114.4
C6-N7-C8	108.9
N7-C8-C9	117.2
N7-C8-C16	114.2
C9-C8-C16	104.3
C8-C9-C10	104.8
C9-C10-C11	110.6

**COC(=O)N1CN[C@H]2C[C@H]3CCCC[C@@H]3[C@@H]2C1**

bond	length (Å)
C1-O2	1.429
O2-C3	1.353
C3=O4	1.213
C3-N5	1.364
N5-C6	1.468
C6-N7	1.456
N7-C8	1.454
C8-C9	1.524
C9-C10	1.531
C10-C11	1.515
C11-C12	1.534
C12-C13	1.533
C13-C14	1.534
C14-C15	1.519
C15-C16	1.543
C16-C17	1.520
C17-N5	1.467
C16-C8	1.535
C15-C10	1.539

angle	value (degrees)
C1-O2-C3	113.7
O2-C3-O4	122.8
O2-C3-N5	112.0
O4-C3-N5	125.2
C3-N5-C6	122.1
C3-N5-C17	116.6
C6-N5-C17	115.3
N5-C6-N7	114.7
C6-N7-C8	107.6
N7-C8-C9	121.2
N7-C8-C16	112.9
C9-C8-C16	103.8
C8-C9-C10	98.3
C9-C10-C11	122.6